Computed positions (Å), molecules relaxed and distorted. Atoms in the order of the SMILES, hydrogens last

## Cc1ccc(COC(=N)CN(C)C)cc1

719.5 kJ/mol higher:
C1: at (0.855, -4.869, 0.843)
C2: at (1.140, -3.448, 0.953)
C3: at (1.950, -3.063, -0.093)
C4: at (2.250, -1.647, -0.122)
C5: at (1.705, -0.747, 0.828)
C6: at (2.159, 0.660, 0.761)
O7: at (1.371, 1.340, -0.288)
C8: at (0.099, 1.907, 0.107)
N9: at (-0.323, 1.669, 1.338)
C10: at (-0.534, 2.625, -1.030)
N11: at (-2.022, 2.702, -0.858)
C12: at (-2.580, 1.502, -0.958)
C13: at (-2.628, 3.692, -1.685)
C14: at (0.801, -1.355, 1.841)
C15: at (0.541, -2.467, 1.797)
H16: at (-0.209, -5.079, 1.630)
H17: at (0.700, -5.234, -0.003)
H18: at (1.502, -5.445, 1.484)
H19: at (2.483, -3.698, -0.772)
H20: at (2.994, -1.435, -0.880)
H21: at (3.115, 0.890, 0.245)
H22: at (2.055, 1.304, 1.621)
H23: at (-1.103, 2.143, 1.218)
H24: at (-0.465, 1.908, -2.069)
H25: at (0.060, 3.504, -1.285)
H26: at (-2.247, 0.574, -0.493)
H27: at (-3.786, 1.499, -0.908)
H28: at (-2.582, 1.231, -2.130)
H29: at (-2.430, 3.497, -2.798)
H30: at (-3.708, 3.877, -1.498)
H31: at (-1.898, 4.740, -1.646)
H32: at (0.556, -0.445, 2.401)
H33: at (-0.237, -2.817, 2.517)

Relaxed:
C1: at (0.801, -4.921, 0.981)
C2: at (1.123, -3.455, 0.900)
C3: at (2.008, -2.974, -0.065)
C4: at (2.331, -1.625, -0.126)
C5: at (1.774, -0.719, 0.775)
C6: at (2.121, 0.738, 0.684)
O7: at (1.342, 1.405, -0.328)
C8: at (0.141, 1.877, 0.055)
N9: at (-0.299, 1.775, 1.238)
C10: at (-0.544, 2.553, -1.109)
N11: at (-1.961, 2.726, -0.869)
C12: at (-2.670, 1.470, -1.066)
C13: at (-2.513, 3.754, -1.734)
C14: at (0.887, -1.191, 1.739)
C15: at (0.568, -2.545, 1.797)
H16: at (-0.114, -5.090, 1.545)
H17: at (0.677, -5.351, -0.011)
H18: at (1.604, -5.466, 1.479)
H19: at (2.451, -3.664, -0.772)
H20: at (3.022, -1.270, -0.880)
H21: at (3.149, 0.865, 0.354)
H22: at (1.969, 1.240, 1.637)
H23: at (-1.208, 2.233, 1.264)
H24: at (-0.335, 1.974, -2.021)
H25: at (-0.078, 3.532, -1.239)
H26: at (-2.249, 0.702, -0.420)
H27: at (-3.720, 1.602, -0.809)
H28: at (-2.606, 1.125, -2.108)
H29: at (-2.414, 3.502, -2.801)
H30: at (-3.570, 3.884, -1.511)
H31: at (-2.004, 4.699, -1.553)
H32: at (0.435, -0.490, 2.426)
H33: at (-0.124, -2.897, 2.551)

## CN(C)CC(=O)C(=O)CS

20.0 kJ/mol higher:
C1: at (0.397, -1.852, 0.477)
N2: at (-0.344, -0.663, 0.825)
C3: at (-1.317, -0.998, 1.878)
C4: at (0.489, 0.447, 1.211)
C5: at (1.032, 1.054, -0.030)
O6: at (2.202, 1.104, -0.342)
C7: at (-0.020, 1.685, -0.988)
O8: at (-0.932, 2.272, -0.483)
C9: at (0.273, 1.617, -2.441)
S10: at (0.069, -0.117, -3.037)
H11: at (1.096, -1.628, -0.335)
H12: at (0.979, -2.237, 1.325)
H13: at (-0.284, -2.635, 0.152)
H14: at (-1.933, -1.801, 1.568)
H15: at (-1.924, -0.138, 2.106)
H16: at (-0.800, -1.271, 2.811)
H17: at (-0.094, 1.206, 1.675)
H18: at (1.325, 0.117, 1.882)
H19: at (1.380, 1.869, -2.655)
H20: at (-0.398, 2.288, -2.989)
H21: at (-1.176, -0.200, -2.602)

Relaxed:
C1: at (0.411, -1.852, 0.479)
N2: at (-0.373, -0.680, 0.834)
C3: at (-1.315, -0.990, 1.895)
C4: at (0.492, 0.425, 1.206)
C5: at (1.044, 1.034, -0.059)
O6: at (2.215, 1.070, -0.360)
C7: at (0.006, 1.685, -0.984)
O8: at (-0.955, 2.243, -0.510)
C9: at (0.286, 1.618, -2.458)
S10: at (0.074, -0.099, -3.008)
H11: at (1.093, -1.614, -0.335)
H12: at (0.998, -2.227, 1.329)
H13: at (-0.256, -2.643, 0.141)
H14: at (-1.962, -1.804, 1.576)
H15: at (-1.932, -0.118, 2.101)
H16: at (-0.812, -1.294, 2.826)
H17: at (-0.108, 1.188, 1.704)
H18: at (1.324, 0.132, 1.858)
H19: at (1.330, 1.854, -2.651)
H20: at (-0.371, 2.295, -2.995)
H21: at (-1.191, -0.225, -2.589)

## C[Si](C)(C)c1cc(-c2cccs2)on1

95.7 kJ/mol higher:
C1: at (1.642, 1.917, -2.796)
Si2: at (1.886, 0.623, -1.486)
C3: at (3.179, 1.139, -0.246)
C4: at (2.337, -1.028, -2.229)
C5: at (0.266, 0.406, -0.558)
C6: at (-0.053, -0.460, 0.531)
C7: at (-1.361, -0.199, 0.799)
C8: at (-2.298, -0.720, 1.770)
C9: at (-3.616, -0.375, 1.932)
C10: at (-4.236, -1.089, 2.988)
C11: at (-3.383, -1.960, 3.604)
S12: at (-1.820, -1.917, 2.908)
O13: at (-1.822, 0.743, -0.041)
N14: at (-0.780, 1.123, -0.901)
H15: at (2.837, 2.115, -3.535)
H16: at (1.351, 2.869, -2.352)
H17: at (0.855, 1.622, -3.490)
H18: at (2.932, 2.104, 0.196)
H19: at (3.265, 0.413, 0.563)
H20: at (4.158, 1.226, -0.720)
H21: at (2.392, -1.803, -1.464)
H22: at (1.600, -1.339, -2.970)
H23: at (3.310, -0.976, -2.722)
H24: at (0.587, -1.163, 1.033)
H25: at (-4.105, 0.362, 1.313)
H26: at (-5.269, -0.966, 3.277)
H27: at (-3.585, -2.620, 4.428)

Relaxed:
C1: at (1.642, 1.917, -2.796)
Si2: at (1.886, 0.623, -1.486)
C3: at (3.179, 1.139, -0.246)
C4: at (2.337, -1.028, -2.229)
C5: at (0.266, 0.406, -0.558)
C6: at (-0.053, -0.460, 0.531)
C7: at (-1.361, -0.199, 0.799)
C8: at (-2.298, -0.720, 1.770)
C9: at (-3.616, -0.375, 1.932)
C10: at (-4.236, -1.089, 2.988)
C11: at (-3.383, -1.960, 3.604)
S12: at (-1.820, -1.917, 2.908)
O13: at (-1.822, 0.743, -0.041)
N14: at (-0.780, 1.123, -0.901)
H15: at (2.561, 2.069, -3.364)
H16: at (1.351, 2.869, -2.352)
H17: at (0.855, 1.622, -3.490)
H18: at (2.932, 2.104, 0.196)
H19: at (3.265, 0.413, 0.563)
H20: at (4.158, 1.226, -0.720)
H21: at (2.392, -1.803, -1.464)
H22: at (1.600, -1.339, -2.970)
H23: at (3.310, -0.976, -2.722)
H24: at (0.587, -1.163, 1.033)
H25: at (-4.105, 0.362, 1.313)
H26: at (-5.269, -0.966, 3.277)
H27: at (-3.585, -2.620, 4.428)

## C=CCN(C=O)Cc1ccco1

44.4 kJ/mol higher:
C1: at (1.258, -2.959, -0.513)
C2: at (1.677, -2.059, 0.374)
C3: at (1.658, -0.582, 0.119)
N4: at (0.793, 0.117, 1.053)
C5: at (1.260, 1.099, 1.863)
O6: at (0.573, 1.790, 2.588)
C7: at (-0.646, -0.098, 0.975)
C8: at (-1.284, 0.677, -0.122)
C9: at (-1.935, 1.866, -0.158)
C10: at (-2.222, 2.015, -1.488)
C11: at (-1.799, 1.036, -2.220)
O12: at (-1.191, 0.153, -1.381)
H13: at (1.285, -4.017, -0.301)
H14: at (0.876, -2.651, -1.479)
H15: at (2.040, -2.376, 1.345)
H16: at (2.660, -0.167, 0.237)
H17: at (1.334, -0.387, -0.904)
H18: at (2.354, 1.202, 1.806)
H19: at (-0.825, -1.163, 0.833)
H20: at (-1.070, 0.218, 1.923)
H21: at (-2.131, 2.496, 0.691)
H22: at (-2.798, 2.943, -1.942)
H23: at (-1.816, 0.763, -3.259)

Relaxed:
C1: at (1.258, -2.959, -0.513)
C2: at (1.677, -2.059, 0.374)
C3: at (1.658, -0.582, 0.119)
N4: at (0.793, 0.117, 1.053)
C5: at (1.260, 1.099, 1.863)
O6: at (0.573, 1.790, 2.588)
C7: at (-0.646, -0.098, 0.975)
C8: at (-1.284, 0.677, -0.122)
C9: at (-1.935, 1.866, -0.158)
C10: at (-2.274, 2.099, -1.529)
C11: at (-1.799, 1.036, -2.220)
O12: at (-1.191, 0.153, -1.381)
H13: at (1.285, -4.017, -0.301)
H14: at (0.876, -2.651, -1.479)
H15: at (2.040, -2.376, 1.345)
H16: at (2.660, -0.167, 0.237)
H17: at (1.334, -0.387, -0.904)
H18: at (2.354, 1.202, 1.806)
H19: at (-0.825, -1.163, 0.833)
H20: at (-1.070, 0.218, 1.923)
H21: at (-2.131, 2.496, 0.691)
H22: at (-2.798, 2.943, -1.942)
H23: at (-1.816, 0.763, -3.259)